Molecules relaxed and distorted: calculated positions (Å); atoms in the order of the SMILES, hydrogens last

O=CC[C@H](CS)C(F)(F)F:

Relaxed:
Positions:
O1 0.14 2.20 1.62
C2 1.00 1.35 1.57
C3 1.09 0.30 0.51
C4 -0.11 0.30 -0.43
C5 -1.43 -0.11 0.23
S6 -1.41 -1.60 1.26
C7 0.20 -0.52 -1.67
F8 1.24 -0.02 -2.34
F9 -0.84 -0.54 -2.51
F10 0.49 -1.80 -1.38
H11 1.80 1.32 2.33
H12 1.20 -0.67 1.00
H13 2.02 0.47 -0.04
H14 -0.25 1.32 -0.81
H15 -2.21 -0.20 -0.52
H16 -1.71 0.69 0.91
H17 -1.22 -2.49 0.28

4.74 eV higher:
Positions:
O1 0.18 2.19 1.59
C2 1.09 1.42 1.59
C3 1.18 0.34 0.64
C4 -0.19 0.48 -0.45
C5 -1.41 -0.06 0.28
S6 -1.45 -1.54 1.41
C7 0.09 -0.53 -1.51
F8 1.27 -0.03 -2.40
F9 -0.86 -0.60 -2.48
F10 0.38 -1.83 -1.47
H11 1.81 1.25 2.18
H12 1.19 -0.60 1.02
H13 1.96 0.51 -0.03
H14 -0.38 1.29 -0.73
H15 -2.19 -0.31 -0.45
H16 -1.77 0.70 0.99
H17 -1.14 -2.52 0.18

CO[C@](O)(CP(C)C)[N+](=O)[O-]:

Relaxed:
Positions:
C1 -2.96 -1.25 1.13
O2 -1.55 -1.35 0.89
C3 -0.94 -0.22 0.41
O4 -1.58 0.35 -0.67
C5 0.50 -0.53 0.14
P6 1.47 0.95 -0.42
C7 3.14 0.23 -0.19
C8 1.31 0.78 -2.24
N9 -1.03 0.85 1.57
O10 -1.78 1.80 1.39
O11 -0.39 0.63 2.57
H12 -3.48 -1.00 0.21
H13 -3.17 -0.50 1.89
H14 -3.27 -2.22 1.48
H15 -2.06 1.12 -0.34
H16 0.94 -0.92 1.05
H17 0.53 -1.32 -0.62
H18 3.24 -0.74 -0.68
H19 3.36 0.13 0.87
H20 3.88 0.91 -0.62
H21 0.28 0.97 -2.53
H22 1.60 -0.21 -2.58
H23 1.95 1.52 -2.72

1.36 eV higher:
Positions:
C1 -2.93 -1.22 1.17
O2 -1.49 -1.33 0.88
C3 -0.96 -0.25 0.35
O4 -1.57 0.36 -0.67
C5 0.50 -0.49 0.11
P6 1.40 1.03 -0.43
C7 3.10 0.19 -0.19
C8 1.39 0.80 -2.18
N9 -1.01 0.77 1.54
O10 -1.82 1.81 1.36
O11 -0.35 0.67 2.55
H12 -3.43 -0.96 0.26
H13 -3.20 -0.47 1.89
H14 -3.19 -2.30 1.50
H15 -2.05 1.05 -0.36
H16 0.93 -0.98 1.01
H17 0.50 -1.35 -0.59
H18 3.21 -0.75 -0.68
H19 3.38 0.14 0.90
H20 3.83 0.86 -0.63
H21 0.30 1.03 -2.49
H22 1.56 -0.27 -2.62
H23 2.01 1.48 -2.63

C=C[C@H](CC(=O)O)O/C=C\C=O:

2.18 eV higher:
Positions:
C1 -2.94 0.41 0.71
C2 -1.94 -0.28 0.49
C3 -0.82 0.02 -0.49
C4 -0.55 -1.03 -1.53
C5 0.51 -0.45 -2.44
O6 0.85 0.64 -2.66
O7 1.23 -1.49 -3.10
O8 0.50 0.00 0.35
C9 0.63 1.06 1.20
C10 1.62 1.05 2.11
C11 2.56 0.01 2.25
O12 3.53 -0.03 3.17
H13 -2.95 1.44 0.12
H14 -3.78 0.19 1.29
H15 -1.84 -1.35 0.92
H16 -0.83 1.07 -0.83
H17 -0.23 -1.98 -0.99
H18 -1.48 -1.05 -2.13
H19 1.79 -1.07 -3.71
H20 -0.05 1.75 0.99
H21 1.80 1.94 2.75
H22 2.42 -1.03 1.70

Relaxed:
Positions:
C1 -2.94 0.49 0.64
C2 -1.91 -0.33 0.45
C3 -0.74 0.02 -0.40
C4 -0.52 -0.97 -1.53
C5 0.53 -0.48 -2.49
O6 0.79 0.67 -2.71
O7 1.15 -1.50 -3.11
O8 0.47 -0.03 0.37
C9 0.66 1.02 1.20
C10 1.65 1.06 2.11
C11 2.59 -0.04 2.31
O12 3.49 0.00 3.13
H13 -2.97 1.46 0.17
H14 -3.78 0.21 1.26
H15 -1.88 -1.30 0.93
H16 -0.85 1.02 -0.82
H17 -0.24 -1.95 -1.14
H18 -1.45 -1.09 -2.10
H19 1.78 -1.10 -3.73
H20 -0.04 1.84 1.08
H21 1.76 1.94 2.72
H22 2.45 -0.92 1.67

C#CCC(=O)N(C)Cc1ccc(C(F)(F)F)cc1:

Relaxed:
Positions:
C1 0.35 3.36 -1.80
C2 0.96 3.34 -0.77
C3 1.69 3.27 0.49
C4 1.75 1.84 1.03
O5 2.80 1.22 1.01
N6 0.59 1.30 1.51
C7 -0.72 1.91 1.38
C8 0.60 -0.10 1.91
C9 0.08 -1.00 0.82
C10 -1.10 -1.72 0.99
C11 -1.59 -2.53 -0.03
C12 -0.90 -2.61 -1.23
C13 -1.41 -3.45 -2.36
F14 -2.52 -4.12 -2.04
F15 -0.50 -4.36 -2.74
F16 -1.69 -2.71 -3.44
C17 0.28 -1.89 -1.41
C18 0.77 -1.09 -0.39
H19 -0.18 3.39 -2.73
H20 1.25 3.94 1.23
H21 2.73 3.56 0.34
H22 -1.26 1.52 0.52
H23 -1.29 1.70 2.29
H24 -0.64 2.99 1.27
H25 1.63 -0.35 2.16
H26 -0.01 -0.20 2.81
H27 -1.64 -1.65 1.93
H28 -2.51 -3.08 0.11
H29 0.81 -1.96 -2.35
H30 1.68 -0.54 -0.52

3.83 eV higher:
Positions:
C1 0.35 3.36 -1.80
C2 0.96 3.34 -0.77
C3 1.69 3.27 0.49
C4 1.75 1.84 1.03
O5 2.80 1.22 1.01
N6 0.59 1.30 1.51
C7 -0.72 1.91 1.38
C8 0.60 -0.10 1.91
C9 0.43 -0.78 0.77
C10 -1.10 -1.72 0.99
C11 -1.59 -2.53 -0.03
C12 -0.90 -2.61 -1.23
C13 -1.41 -3.45 -2.36
F14 -2.52 -4.12 -2.04
F15 -0.50 -4.36 -2.74
F16 -1.69 -2.71 -3.44
C17 0.28 -1.89 -1.41
C18 0.77 -1.09 -0.39
H19 -0.18 3.39 -2.73
H20 1.25 3.94 1.23
H21 2.73 3.56 0.34
H22 -1.26 1.52 0.52
H23 -1.29 1.70 2.29
H24 -0.64 2.99 1.27
H25 1.63 -0.35 2.16
H26 -0.01 -0.20 2.81
H27 -1.64 -1.65 1.93
H28 -2.51 -3.08 0.11
H29 0.81 -1.96 -2.35
H30 1.68 -0.54 -0.52

CO/C=C/C=C\B(O)O:

Relaxed:
Positions:
C1 -1.17 -3.37 -1.47
O2 -1.34 -2.06 -0.94
C3 -0.20 -1.51 -0.47
C4 -0.15 -0.23 -0.06
C5 1.09 0.31 0.46
C6 1.30 1.57 0.90
B7 0.29 2.74 0.95
O8 0.65 3.99 1.41
O9 -1.00 2.59 0.54
H10 -2.16 -3.73 -1.73
H11 -0.54 -3.34 -2.36
H12 -0.73 -4.03 -0.73
H13 0.67 -2.16 -0.42
H14 -1.02 0.40 -0.13
H15 1.92 -0.39 0.49
H16 2.31 1.77 1.25
H17 1.56 4.03 1.68
H18 -1.49 3.42 0.63

0.44 eV higher:
Positions:
C1 -1.20 -3.35 -1.46
O2 -1.34 -2.06 -0.92
C3 -0.17 -1.55 -0.48
C4 -0.18 -0.26 -0.02
C5 1.12 0.28 0.47
C6 1.30 1.58 0.89
B7 0.28 2.73 0.92
O8 0.61 3.99 1.44
O9 -1.01 2.59 0.56
H10 -2.16 -3.74 -1.77
H11 -0.54 -3.34 -2.36
H12 -0.72 -4.03 -0.75
H13 0.68 -2.13 -0.42
H14 -1.03 0.38 -0.14
H15 1.95 -0.37 0.51
H16 2.33 1.79 1.25
H17 1.60 4.05 1.71
H18 -1.53 3.42 0.65

CC(=O)NC(=O)C(=O)c1ccco1:

Relaxed:
Positions:
C1 -3.13 1.84 -0.07
C2 -2.33 1.92 1.19
O3 -2.66 2.56 2.16
N4 -1.12 1.21 1.25
C5 -0.52 0.43 0.31
O6 -0.95 0.18 -0.80
C7 0.82 -0.12 0.83
O8 1.18 0.17 1.96
C9 1.59 -0.97 -0.05
C10 1.41 -1.44 -1.33
C11 2.55 -2.24 -1.62
C12 3.33 -2.19 -0.51
O13 2.77 -1.43 0.45
H14 -4.02 2.44 0.06
H15 -2.54 2.19 -0.92
H16 -3.39 0.80 -0.29
H17 -0.61 1.30 2.12
H18 0.56 -1.23 -1.95
H19 2.76 -2.77 -2.53
H20 4.28 -2.63 -0.27

9.22 eV higher:
Positions:
C1 -3.27 1.84 0.03
C2 -2.36 1.92 0.98
O3 -2.73 2.53 2.20
N4 -1.16 1.09 1.24
C5 -0.41 0.45 0.27
O6 -1.01 0.28 -0.79
C7 0.67 -0.18 0.79
O8 1.25 0.12 1.88
C9 1.48 -0.88 -0.21
C10 1.47 -1.52 -1.27
C11 2.47 -2.13 -1.60
C12 3.28 -2.47 -0.53
O13 2.72 -1.43 0.63
H14 -4.11 2.55 -0.06
H15 -2.59 2.15 -1.02
H16 -3.29 0.79 -0.37
H17 -0.70 1.40 2.15
H18 0.57 -1.30 -2.05
H19 3.03 -2.66 -2.46
H20 4.25 -2.48 -0.20